# Conformers, calculated (gas phase, atoms numbered as in the SMILES, hydrogens last, machine-learned potential, ±0.4 kJ/mol)

## CS(=O)(=O)C[C@H](O)C[N+](=O)[O-]

conformer: shape, energy above the lowest (kJ/mol)
1: C1-S2-C5-C6 -74°; S2-C5-C6-O7 62°; C5-C6-O7-H18 180°; C5-C6-C8-N9 -165°; C6-C8-N9-O10 -38°; hydrogen bond O7-H···O10 2.03 Å, 0.0
2: C1-S2-C5-C6 -77°; S2-C5-C6-O7 -73°; C5-C6-O7-H18 57°; C5-C6-C8-N9 -66°; C6-C8-N9-O10 -19°; hydrogen bond O7-H···O3 1.99 Å, 0.2
3: C1-S2-C5-C6 167°; S2-C5-C6-O7 -75°; C5-C6-O7-H18 55°; C5-C6-C8-N9 63°; C6-C8-N9-O10 115°; hydrogen bond O7-H···O3 2.00 Å, 2.6
4: C1-S2-C5-C6 168°; S2-C5-C6-O7 -73°; C5-C6-O7-H18 54°; C5-C6-C8-N9 -66°; C6-C8-N9-O10 94°; hydrogen bond O7-H···O4 1.99 Å, 3.6
5: C1-S2-C5-C6 173°; S2-C5-C6-O7 -170°; C5-C6-O7-H18 -70°; C5-C6-C8-N9 59°; C6-C8-N9-O10 19°; hydrogen bond O7-H···O10 2.07 Å, 4.2

## CSC[C@H](O)CBr

1: C1-S2-C3-C4 -73°; S2-C3-C4-O5 -55°; C3-C4-O5-H14 43°; C3-C4-C6-Br7 -68°, 0.0
2: C1-S2-C3-C4 96°; S2-C3-C4-O5 55°; C3-C4-O5-H14 -50°; C3-C4-C6-Br7 -63°, 1.7
3: C1-S2-C3-C4 -81°; S2-C3-C4-O5 66°; C3-C4-O5-H14 -178°; C3-C4-C6-Br7 -177°, 3.5
4: C1-S2-C3-C4 -72°; S2-C3-C4-O5 -56°; C3-C4-O5-H14 47°; C3-C4-C6-Br7 -172°, 6.0
5: C1-S2-C3-C4 100°; S2-C3-C4-O5 -53°; C3-C4-O5-H14 58°; C3-C4-C6-Br7 -65°, 6.7

## CSC[C@H](O)CC#N

1: C1-S2-C3-C4 -75°; S2-C3-C4-O5 -57°; C3-C4-O5-H15 46°; C3-C4-C6-C7 -63°, 0.0
2: C1-S2-C3-C4 -70°; S2-C3-C4-O5 -54°; C3-C4-O5-H15 40°; C3-C4-C6-C7 56°, 4.1
3: C1-S2-C3-C4 76°; S2-C3-C4-O5 -174°; C3-C4-O5-H15 177°; C3-C4-C6-C7 179°, 6.6
4: C1-S2-C3-C4 73°; S2-C3-C4-O5 -171°; C3-C4-O5-H15 -63°; C3-C4-C6-C7 65°, 6.6
5: C1-S2-C3-C4 156°; S2-C3-C4-O5 -63°; C3-C4-O5-H15 46°; C3-C4-C6-C7 -62°, 6.9

## CSC[C@H](O)CC(C)(C)C

1: C1-S2-C3-C4 -70°; S2-C3-C4-O5 -53°; C3-C4-O5-H17 42°; C3-C4-C6-C7 -168°; C4-C6-C7-C8 57°, 0.0
2: C1-S2-C3-C4 154°; S2-C3-C4-O5 -63°; C3-C4-O5-H17 47°; C3-C4-C6-C7 -157°; C4-C6-C7-C8 -174°, 7.1
3: C1-S2-C3-C4 -71°; S2-C3-C4-O5 -52°; C3-C4-O5-H17 43°; C3-C4-C6-C7 -66°; C4-C6-C7-C8 -160°, 8.2
4: C1-S2-C3-C4 72°; S2-C3-C4-O5 -173°; C3-C4-O5-H17 65°; C3-C4-C6-C7 -154°; C4-C6-C7-C8 -175°, 10.7
5: C1-S2-C3-C4 104°; S2-C3-C4-O5 -55°; C3-C4-O5-H17 57°; C3-C4-C6-C7 -98°; C4-C6-C7-C8 -66°, 10.8

## CSC[C@H](O)CC(F)(F)F

1: C1-S2-C3-C4 -74°; S2-C3-C4-O5 -55°; C3-C4-O5-H17 45°; C3-C4-C6-C7 -68°; C4-C6-C7-F8 -50°, 0.0
2: C1-S2-C3-C4 -72°; S2-C3-C4-O5 -55°; C3-C4-O5-H17 46°; C3-C4-C6-C7 -167°; C4-C6-C7-F8 55°, 2.9
3: C1-S2-C3-C4 -81°; S2-C3-C4-O5 68°; C3-C4-O5-H17 178°; C3-C4-C6-C7 -163°; C4-C6-C7-F8 64°, 4.8
4: C1-S2-C3-C4 100°; S2-C3-C4-O5 -52°; C3-C4-O5-H17 58°; C3-C4-C6-C7 -64°; C4-C6-C7-F8 70°, 5.9
5: C1-S2-C3-C4 -104°; S2-C3-C4-O5 56°; C3-C4-O5-H17 -56°; C3-C4-C6-C7 -64°; C4-C6-C7-F8 73°, 7.1